Geometry (computed, isolated molecules, Å, at the energy minimum):

18
C5H11NS
H 0.505 2.639 -1.261
H -1.319 -1.467 -0.270
S 2.167 -1.009 -0.943
H -0.945 1.933 0.640
H 1.921 1.886 -0.484
H 0.051 -2.562 -0.253
C -1.095 1.181 -0.136
H -0.910 -2.347 2.034
H -1.643 1.640 -0.959
H -1.690 0.377 0.276
C 1.074 1.720 -1.148
H -0.594 -0.612 2.026
H 1.468 1.400 -2.110
N 0.192 0.699 -0.608
C 0.631 -0.564 -0.497
C -0.300 -1.596 0.098
C -0.265 -1.570 1.625
H 0.752 -1.749 1.971

Structure: CCC(=S)N(C)C